Computed molecules in contact (gas phase, best geometry found, against the relaxed molecules far apart, ±0.004 eV):

pair                                          binding energy (eV)  closest contact
CSCO[SiH3] with CNC(C)=O (N-methylacetamide)  0.307                O···H 2.07 Å